Isomers (calculated, gas phase, 298.15 K):

C9H8F2O (±0.02 eV):

isomer: ΔH relative to the lowest isomer listed (eV)
- FCO/C=C\c1ccc(F)cc1: 0.000
- FC(F)[C@@H]1O[C@H]1c1ccccc1: 0.157
- FC[C@@H]1O[C@H]1c1ccc(F)cc1: 0.427
- FC(F)/C=C/C=C/c1ccco1: 0.467
- FC(F)C=C=CCc1ccco1: 1.341

C9H8N4 (±0.01 eV):

- C(=N\c1ccccc1)/c1nnc[nH]1: 0.000
- C(=N/c1ccccc1)/c1nnc[nH]1: 0.144

C5H14N2O (±0.016 eV):

- NCC[C@@H](CN)CO: 0.000
- CN(C)CNCCO: 0.520
- COCNCN(C)C: 0.935